Calculated interaction energies (isolated molecules, molecules kept rigid in the shapes that they have in contact, zero with the same shapes far apart, from a machine-learned potential, ±0.1 kcal/mol)

hydrogen bromide (Br) and aniline (Nc1ccccc1), Br···N:

| distance (Å) | interaction energy (kcal/mol) |
| --- | --- |
| 2.87 | -3.0 |
| 3.07 | -6.5 |
| 3.27 | -7.3 |
| 3.47 | -6.8 |
| 3.67 | -6.0 |
| 3.97 | -4.5 |
| 4.27 | -3.3 |
| 4.77 | -2.0 |
| 5.27 | -1.2 |
| 6.27 | -0.5 |
| 7.27 | -0.3 |
| 9.27 | -0.1 |

CC(=O)NC=S and toluene (Cc1ccccc1), C···C:

| distance (Å) | interaction energy (kcal/mol) |
| --- | --- |
| 2.96 | -3.4 |
| 3.16 | -5.7 |
| 3.36 | -6.3 |
| 3.56 | -5.9 |
| 3.76 | -5.3 |
| 4.06 | -4.2 |
| 4.36 | -3.2 |
| 4.86 | -2.0 |
| 5.36 | -1.3 |
| 6.36 | -0.6 |
| 7.36 | -0.3 |
| 9.36 | -0.1 |

C[C@@H](N)C(N)=O and c1cnc[nH]1, O···H:

| distance (Å) | interaction energy (kcal/mol) |
| --- | --- |
| 1.46 | -4.1 |
| 1.66 | -9.0 |
| 1.86 | -10.1 |
| 2.06 | -9.5 |
| 2.26 | -8.4 |
| 2.56 | -6.5 |
| 2.86 | -5.0 |
| 3.36 | -3.2 |
| 3.86 | -2.1 |
| 4.86 | -1.1 |
| 5.86 | -0.6 |
| 7.86 | -0.3 |

C=C([SiH3])C1CC1 and benzonitrile (N#Cc1ccccc1), Si···C:

| distance (Å) | interaction energy (kcal/mol) |
| --- | --- |
| 3.71 | -2.1 |
| 3.91 | -4.0 |
| 4.11 | -4.4 |
| 4.31 | -4.2 |
| 4.51 | -3.7 |
| 4.81 | -2.8 |
| 5.11 | -2.1 |
| 5.61 | -1.2 |
| 6.11 | -0.7 |
| 7.11 | -0.2 |
| 8.11 | -0.1 |
| 10.11 | 0.0 |

O=C1C[C@@H](F)N1 and acetamide (CC(N)=O), H···O:

| distance (Å) | interaction energy (kcal/mol) |
| --- | --- |
| 1.42 | -5.6 |
| 1.62 | -14.0 |
| 1.82 | -15.8 |
| 2.02 | -14.8 |
| 2.22 | -12.9 |
| 2.52 | -9.9 |
| 2.82 | -7.4 |
| 3.32 | -4.7 |
| 3.82 | -3.0 |
| 4.82 | -1.4 |
| 5.82 | -0.8 |
| 7.82 | -0.3 |

C[P@@H]C(=O)O and OC=O, O···H:

| distance (Å) | interaction energy (kcal/mol) |
| --- | --- |
| 1.27 | -2.4 |
| 1.47 | -16.1 |
| 1.67 | -18.9 |
| 1.87 | -17.5 |
| 2.07 | -14.9 |
| 2.37 | -10.9 |
| 2.67 | -7.8 |
| 3.17 | -4.5 |
| 3.67 | -2.7 |
| 4.67 | -1.1 |
| 5.67 | -0.5 |
| 7.67 | -0.2 |